Geometry (computed, isolated molecules, Å, at the energy minimum):

28
C8H14N2O4
H 3.6025 3.5778 -2.0395
H -5.0009 0.0156 2.7772
C -0.3616 -2.2470 -0.8368
H -0.6014 -3.2578 -0.5133
H 3.5328 3.2715 -0.2934
H -4.1939 1.0889 1.5986
N -0.1693 -1.4180 0.3404
H -0.7529 -1.1434 2.3159
C -2.3982 -0.7014 1.0449
C -4.4474 0.0623 1.8471
H -1.1731 -1.8695 -1.4604
O 0.5202 0.5404 1.2326
O -3.2523 -0.6981 2.0718
H -1.4500 -2.5551 1.5152
H -5.0221 -0.3728 1.0339
C 0.5610 -0.2709 0.3188
O -2.5897 -0.1459 -0.0044
C 3.1200 1.5652 -1.5780
C -1.1613 -1.5135 1.3797
H 4.8979 2.6789 -1.2632
H 0.5503 -2.2942 -1.4225
N 2.1917 1.1619 -0.6810
H 0.8402 0.0138 -1.7896
C 1.4525 -0.0487 -0.8865
C 3.8257 2.8577 -1.2555
O 3.3631 0.9204 -2.5861
H 1.9852 1.6745 0.1603
H 2.1311 -0.8926 -1.0259

Structure: COC(=O)CN(C)C(=O)CNC(C)=O

22
C6H11NO4
H -1.1252 0.1639 1.5868
N 0.5929 0.7215 0.5668
H 0.3341 -0.7233 2.0378
H 2.4181 0.0273 1.2700
C 0.7490 2.6349 -0.9928
H -2.4223 -4.0020 0.6348
H -0.9917 3.3102 -1.3054
C -0.0657 1.6700 -0.1458
H 1.2768 2.0658 -1.7644
H -2.3631 -3.0010 -0.8430
H 1.4980 3.1320 -0.3706
O -0.1002 3.5813 -1.5705
O -0.2303 -1.4674 -0.9038
H 2.1092 -0.3433 -0.4387
O -1.3859 -2.2860 0.8432
H -0.9337 -3.9251 -0.3494
C 1.9922 0.4078 0.3434
C -0.2135 -0.2861 1.2033
O -1.2835 1.7858 -0.1165
C -0.5959 -1.3932 0.2394
H 2.5408 1.3022 0.0679
C -1.8002 -3.3753 0.0074

Structure: COC(=O)CN(C)C(=O)CO

29
C8H16NO3P
H -3.7814 1.6076 1.4017
C -1.7097 -0.3844 1.1866
H -2.9857 3.0444 2.0739
C -0.7862 -1.0625 0.2081
C 1.8445 -0.7646 -1.2861
O 1.6694 0.4054 -1.0674
O -1.1477 -1.2804 -0.9400
O 2.5290 -1.2425 -2.3305
H -2.4395 1.5362 -0.8300
H 1.7265 -0.0792 1.6393
H -0.6698 1.5906 -0.9646
H 1.7182 -1.7497 2.2523
H 2.2312 0.3680 -3.6036
C 1.3427 -1.8995 -0.4136
P -1.3264 1.4307 1.3588
H 0.8233 -2.6094 -1.0515
H -1.6656 -0.8363 2.1777
C 3.0437 -0.2374 -3.2124
C -1.5264 1.9380 -0.3895
H 0.3590 -0.6745 2.5749
C -2.9559 1.9565 2.0239
H 3.7457 0.4025 -2.6844
H -2.7150 -0.5060 0.7855
H 2.2014 -2.3980 0.0354
C 1.1027 -0.9517 1.8380
H 3.5404 -0.7767 -4.0098
H -3.0835 1.5720 3.0355
H -1.5506 3.0269 -0.4319
N 0.4656 -1.4258 0.6237

Structure: COC(=O)CN(C)C(=O)CP(C)C

26
C7H13NO4S
S 1.2312 2.0642 -2.1464
H -0.0818 -0.4335 2.6469
H -3.0425 -3.6329 1.4292
H -0.3125 1.0086 -3.5459
H -0.3660 0.3121 -1.8986
C 1.5589 0.0931 -0.1232
H 0.9578 -0.1384 -3.0200
O 0.2908 2.9696 -1.4434
C -1.0674 -1.1595 0.9024
C -2.7645 -2.7563 0.8566
H 2.6251 2.0071 -0.2592
C 0.2797 0.6531 -2.7065
H -3.5530 -2.0093 0.8856
O 1.7026 -1.0646 -0.4962
H 0.8342 2.4868 0.7593
H 0.8655 -1.5650 1.6722
C 0.1872 -0.7165 1.6299
H -2.5571 -3.0202 -0.1766
H -0.7132 1.8023 1.1762
N 0.8246 0.3969 0.9777
O -1.5779 -2.2498 1.4818
O -1.5482 -0.6080 -0.0521
H 0.5662 1.8879 2.4133
C 0.3585 1.7198 1.3565
H 3.0619 0.7472 -1.4332
C 2.2400 1.2052 -0.8863

Structure: COC(=O)CN(C)C(=O)C[S@@](C)=O

31
C12H15NO3
H 1.3259 4.1139 -1.3181
H -1.9783 -1.7338 -1.7157
C -2.5364 -1.7884 2.5503
H 1.9568 0.2272 -2.6699
C -1.6702 -1.2575 0.3532
H -3.0244 -0.1133 3.8029
C 2.3625 3.8124 -1.1966
C -2.6510 -0.4332 2.8404
O 1.0183 1.8159 -0.1386
C -2.2736 0.5073 1.8884
H 3.0149 4.4204 -1.8117
H -1.4802 0.8390 -0.0761
O 2.5419 2.4675 -1.6576
C -2.0460 -2.1950 1.3144
C 2.0475 0.1756 -1.5883
C 1.4643 -1.3810 0.2277
H -2.8227 -2.5278 3.2851
H -0.7681 -2.7302 -0.9149
H 1.3565 -0.6443 1.0257
N 1.1361 -0.8076 -1.0645
H 2.6376 3.8908 -0.1481
O -0.3994 -0.0562 -2.5332
C -0.1247 -0.7879 -1.5940
H 0.8175 -2.2232 0.4462
C -1.7872 0.0993 0.6510
H -1.9515 -3.2513 1.0945
H 3.0699 -0.1076 -1.3391
C -1.1622 -1.7161 -0.9950
H -2.3506 1.5627 2.1087
C 1.7841 1.5608 -1.0302
H 2.4930 -1.7381 0.2033

Structure: COC(=O)CN(C)C(=O)Cc1ccccc1

28
C10H13NO3S
H -4.0740 -0.2317 0.7043
C -0.2072 2.0905 2.4479
O -0.2809 1.7086 -0.1517
H 1.6423 -0.6908 0.4438
C 1.8231 1.0709 -2.4321
C 0.5814 1.1494 0.4692
N 1.4577 -0.0085 -1.5287
H -0.2287 -1.9154 1.8037
H 2.7703 1.4947 -2.1028
H 2.6113 0.7035 0.0361
C 1.6389 0.2344 -0.1249
C 0.1753 -2.0771 -1.0547
H -1.2029 1.6810 2.2979
C -3.0890 -0.6607 0.6329
S -2.3954 -0.9629 -0.9010
O 0.7624 1.2626 1.7918
H 0.9750 -2.4344 -0.4059
C -1.0291 -1.5661 1.1669
H 0.0630 2.0792 3.4972
C -2.2547 -1.0296 1.6490
H -0.1693 3.1012 2.0512
H 1.0605 1.8494 -2.4393
C 0.6710 -1.0099 -2.0236
C -0.9593 -1.5969 -0.1998
H -2.5048 -0.9308 2.6940
H -0.1388 -2.9064 -1.6849
H 1.9287 0.6674 -3.4327
O 0.3730 -1.0714 -3.2038

Structure: COC(=O)CN(C)C(=O)Cc1cccs1